A distorted molecule, calculated positions (Å) and forces (eV/Å, ±0.009). Atoms in the order of the SMILES, hydrogens last

# NCC(=O)COC(F)(F)F

Energy above the relaxed shape: 3.909 eV

16
positions, forces
N -1.350 -2.453 -1.094 1.641 -2.070 4.353
C -0.480 -1.305 -0.795 -0.469 -3.266 7.320
C -1.010 -0.290 0.198 -8.362 -0.045 0.804
O -2.334 -0.349 0.659 7.486 0.102 -2.348
C -0.251 0.921 0.593 2.725 -4.222 2.874
O 1.185 0.550 0.272 -2.314 3.414 -0.311
C 1.904 1.739 0.461 2.438 -5.797 -12.278
F 3.135 1.296 0.092 0.846 0.228 -0.423
F 1.696 2.792 -0.399 -1.127 -0.999 0.942
F 1.971 2.059 1.555 -0.415 4.628 12.021
H -1.658 -3.021 -0.109 0.911 2.453 -3.693
H -2.147 -2.104 -1.523 -1.974 0.500 -0.581
H 0.491 -1.609 -0.110 -2.034 -0.048 -1.738
H -0.048 -1.003 -1.614 2.033 2.370 -4.339
H -0.233 0.990 1.722 -0.656 0.424 -1.357
H -0.564 1.739 0.070 -0.728 2.329 -1.246